Geometry, calculated (gas phase, Å, at the energy minimum):

49
C18H28OSSi
H 3.756 0.046 1.504
H -2.078 4.071 0.319
H -3.260 -1.046 3.078
H 0.072 -0.171 -2.010
H 3.299 0.418 -2.157
H -4.229 0.828 -1.295
H 2.117 -0.768 -2.692
C -3.971 1.616 -0.588
H 1.838 -3.029 -1.048
H 3.059 -3.172 0.201
H 0.721 -1.765 -1.725
C -0.038 0.183 0.958
C 3.130 -1.247 -0.781
H -0.177 1.997 -1.766
H 4.773 -1.538 0.638
H -3.743 -2.321 1.126
H -4.049 -0.876 0.155
H 4.905 -0.053 -0.319
H 2.354 1.162 3.139
C 0.761 -0.459 -0.013
H -0.687 3.242 1.020
C -1.536 0.174 0.810
H -1.500 1.163 -2.611
C 0.529 0.763 2.089
H -1.371 -1.907 1.151
C -1.259 1.938 -1.884
C -3.403 -1.309 0.915
H -4.272 2.569 -1.030
C 0.121 -0.982 -1.287
H -4.559 1.477 0.320
H -1.595 2.894 -2.293
C 1.898 0.713 2.267
H -4.235 0.196 2.276
C 2.164 -0.532 0.182
H 3.829 -1.128 -2.821
C -1.757 3.157 0.823
H 3.526 -3.251 -1.500
O -2.181 0.388 2.093
C 4.592 -1.097 -0.341
C 3.074 -0.649 -2.196
H 5.224 -1.619 -1.059
Si -2.132 1.676 -0.251
C 2.859 -2.761 -0.788
C -1.950 -1.257 0.488
H -2.272 3.092 1.781
H -0.117 1.227 2.818
S -1.573 -1.685 -1.202
C -3.353 -0.439 2.178
C 2.693 0.071 1.328

Structure: CC(C)(C)c1cccc2c1CS[C@@H]1CCO[C@@]21[Si](C)(C)C